**Calculated conformers (isolated molecules, atoms numbered as in the SMILES, hydrogens last, machine-learned potential, ±0.004 eV)**

**N#Cc1nc(C2CC2)cs1**

conformer: shape | energy above the lowest (eV)
1: N4-C5-C6-C7 -144° | 0.000
2: N4-C5-C6-C7 -41° | 0.046

**CO[C@H]1CC[C@@H]1C1CCC1**

1: C1-O2-C3-C4 73°; C5-C6-C7-C8 -179° | 0.000
2: C1-O2-C3-C4 73°; C5-C6-C7-C8 -53° | 0.002
3: C1-O2-C3-C4 74°; C5-C6-C7-C8 55° | 0.008
4: C1-O2-C3-C4 73°; C5-C6-C7-C8 80° | 0.013
5: C1-O2-C3-C4 -177°; C5-C6-C7-C8 -55° | 0.018